## Interaction energies (calculated, gas phase, molecules kept rigid in the shapes that they have in contact, zero with the same shapes far apart, ±0.1 kcal/mol)

### NC[SiH2]CC=O and c1ccccc1, O···C

distance (Å),energy (kcal/mol)
2.95,-2.7
3.15,-4.1
3.35,-4.5
3.55,-4.3
3.75,-3.9
4.05,-3.2
4.35,-2.5
4.85,-1.6
5.35,-1.1
6.35,-0.5
7.35,-0.2
9.35,-0.1

### C[C@@H](Br)CF and c1cc[nH]c1, C···N

distance (Å),energy (kcal/mol)
2.99,-3.0
3.19,-5.3
3.39,-5.9
3.59,-5.6
3.79,-4.9
4.09,-3.9
4.39,-2.9
4.89,-1.8
5.39,-1.1
6.39,-0.5
7.39,-0.2
9.39,-0.1

### NC=O and C[N+](=O)[O-], O···N

distance (Å),energy (kcal/mol)
2.54,-3.8
2.74,-6.3
2.94,-6.9
3.14,-6.5
3.34,-5.9
3.64,-4.7
3.94,-3.7
4.44,-2.5
4.94,-1.7
5.94,-0.9
6.94,-0.6
8.94,-0.3